Conformers (calculated, gas phase, atoms numbered as in the SMILES, hydrogens last, machine-learned potential, ±0.4 kJ/mol)

**C=C[C@H](O/C=C/C(F)(F)F)C(N)=O**

| conformer | shape | energy above the lowest (kJ/mol) |
| --- | --- | --- |
| 1 | C1-C2-C3-O4 -2°; C2-C3-O4-C5 165°; C3-O4-C5-C6 5°; C5-C6-C7-F8 -122°; C2-C3-C11-N12 93° | 0.0 |
| 2 | C1-C2-C3-O4 -132°; C2-C3-O4-C5 167°; C3-O4-C5-C6 4°; C5-C6-C7-F8 121°; C2-C3-C11-N12 84° | 2.6 |
| 3 | C1-C2-C3-O4 -142°; C2-C3-O4-C5 76°; C3-O4-C5-C6 -2°; C5-C6-C7-F8 1°; C2-C3-C11-N12 108° | 3.7 |
| 4 | C1-C2-C3-O4 -125°; C2-C3-O4-C5 69°; C3-O4-C5-C6 -175°; C5-C6-C7-F8 2°; C2-C3-C11-N12 110° | 6.7 |
| 5 | C1-C2-C3-O4 -134°; C2-C3-O4-C5 163°; C3-O4-C5-C6 173°; C5-C6-C7-F8 -122°; C2-C3-C11-N12 97° | 9.7 |

**C=C[C@H](O/C=C\C(F)(F)F)N(C)C**

| conformer | shape | energy above the lowest (kJ/mol) |
| --- | --- | --- |
| 1 | C1-C2-C3-O4 -1°; C2-C3-O4-C5 87°; C3-O4-C5-C6 -170°; C5-C6-C7-F8 63°; C2-C3-N11-C12 -171° | 0.0 |
| 2 | C1-C2-C3-O4 -1°; C2-C3-O4-C5 84°; C3-O4-C5-C6 -175°; C5-C6-C7-F8 -121°; C2-C3-N11-C12 -171° | 3.2 |
| 3 | C1-C2-C3-O4 -136°; C2-C3-O4-C5 174°; C3-O4-C5-C6 165°; C5-C6-C7-F8 -53°; C2-C3-N11-C12 -74° | 5.3 |
| 4 | C1-C2-C3-O4 151°; C2-C3-O4-C5 83°; C3-O4-C5-C6 -169°; C5-C6-C7-F8 -176°; C2-C3-N11-C12 -166° | 8.5 |

**C=C[C@H](O/C=C/C(F)(F)F)OC(F)(F)F**

| conformer | shape | energy above the lowest (kJ/mol) |
| --- | --- | --- |
| 1 | C1-C2-C3-O4 131°; C2-C3-O4-C5 -59°; C3-O4-C5-C6 -178°; C5-C6-C7-F8 1°; C2-C3-O11-C12 -152° | 0.0 |
| 2 | C1-C2-C3-O4 -128°; C2-C3-O4-C5 172°; C3-O4-C5-C6 174°; C5-C6-C7-F8 -122°; C2-C3-O11-C12 -107° | 2.8 |
| 3 | C1-C2-C3-O4 -123°; C2-C3-O4-C5 165°; C3-O4-C5-C6 5°; C5-C6-C7-F8 -121°; C2-C3-O11-C12 -89° | 3.5 |
| 4 | C1-C2-C3-O4 145°; C2-C3-O4-C5 -60°; C3-O4-C5-C6 -10°; C5-C6-C7-F8 1°; C2-C3-O11-C12 -149° | 4.1 |
| 5 | C1-C2-C3-O4 -7°; C2-C3-O4-C5 169°; C3-O4-C5-C6 174°; C5-C6-C7-F8 121°; C2-C3-O11-C12 -108° | 4.1 |

**C=C[C@H](O/C=C\C(F)(F)F)OC(F)(F)F**

| conformer | shape | energy above the lowest (kJ/mol) |
| --- | --- | --- |
| 1 | C1-C2-C3-O4 132°; C2-C3-O4-C5 -59°; C3-O4-C5-C6 -179°; C5-C6-C7-F8 112°; C2-C3-O11-C12 -152° | 0.0 |
| 2 | C1-C2-C3-O4 -17°; C2-C3-O4-C5 -66°; C3-O4-C5-C6 171°; C5-C6-C7-F8 -11°; C2-C3-O11-C12 -153° | 0.7 |
| 3 | C1-C2-C3-O4 -128°; C2-C3-O4-C5 171°; C3-O4-C5-C6 175°; C5-C6-C7-F8 180°; C2-C3-O11-C12 -108° | 1.0 |
| 4 | C1-C2-C3-O4 -6°; C2-C3-O4-C5 171°; C3-O4-C5-C6 -178°; C5-C6-C7-F8 -123°; C2-C3-O11-C12 -106° | 2.0 |
| 5 | C1-C2-C3-O4 -8°; C2-C3-O4-C5 140°; C3-O4-C5-C6 -178°; C5-C6-C7-F8 -141°; C2-C3-O11-C12 -147° | 3.7 |

**C=C[C@H](O/C=C\C(F)(F)F)[N+](=O)[O-]**

| conformer | shape | energy above the lowest (kJ/mol) |
| --- | --- | --- |
| 1 | C1-C2-C3-O4 -1°; C2-C3-O4-C5 169°; C3-O4-C5-C6 -177°; C5-C6-C7-F8 -127°; C2-C3-N11-O12 -65° | 0.0 |
| 2 | C1-C2-C3-O4 -22°; C2-C3-O4-C5 -55°; C3-O4-C5-C6 165°; C5-C6-C7-F8 -57°; C2-C3-N11-O12 -63° | 3.3 |
| 3 | C1-C2-C3-O4 -140°; C2-C3-O4-C5 173°; C3-O4-C5-C6 178°; C5-C6-C7-F8 -14°; C2-C3-N11-O12 -80° | 3.8 |
| 4 | C1-C2-C3-O4 128°; C2-C3-O4-C5 -46°; C3-O4-C5-C6 -180°; C5-C6-C7-F8 132°; C2-C3-N11-O12 -87° | 5.5 |
| 5 | C1-C2-C3-O4 -120°; C2-C3-O4-C5 -44°; C3-O4-C5-C6 165°; C5-C6-C7-F8 -12°; C2-C3-N11-O12 -86° | 9.8 |

**C=C[C@H](O/C=C/C(F)(F)F)c1ccc(N)cc1**

| conformer | shape | energy above the lowest (kJ/mol) |
| --- | --- | --- |
| 1 | C1-C2-C3-O4 0°; C2-C3-O4-C5 167°; C3-O4-C5-C6 1°; C5-C6-C7-F8 -121°; C2-C3-C11-C12 76° | 0.0 |
| 2 | C1-C2-C3-O4 1°; C2-C3-O4-C5 166°; C3-O4-C5-C6 2°; C5-C6-C7-F8 122°; C2-C3-C11-C12 74° | 0.6 |
| 3 | C1-C2-C3-O4 134°; C2-C3-O4-C5 171°; C3-O4-C5-C6 177°; C5-C6-C7-F8 -121°; C2-C3-C11-C12 -104° | 2.7 |
| 4 | C1-C2-C3-O4 7°; C2-C3-O4-C5 80°; C3-O4-C5-C6 -7°; C5-C6-C7-F8 -1°; C2-C3-C11-C12 -134° | 2.7 |
| 5 | C1-C2-C3-O4 -123°; C2-C3-O4-C5 175°; C3-O4-C5-C6 178°; C5-C6-C7-F8 -1°; C2-C3-C11-C12 -100° | 5.2 |